Reaction thermochemistry, calculated (isolated molecules, 298.15 K, machine-learned potential, ±0.8 kcal/mol)

reaction: type | reaction enthalpy (kcal/mol) | Gibbs energy of reaction (kcal/mol)
CC(C)(C)C(NC(F)(F)F)C(=O)O + chlorine (ClCl) ⇌ CC(C)(CCl)C(NC(F)(F)F)C(=O)O + hydrogen chloride (Cl): chlorination of a saturated carbon | -26.8 | -26.0
C=CCC(OC(C)=O)c1ccc(N)cc1 + hydrogen chloride (Cl) ⇌ CC(=O)OC(CC(C)Cl)c1ccc(N)cc1: addition of hydrogen chloride to the C=C bond | -17.2 | -6.2
NCC1CC(O)OC1=O + methane (C) ⇌ CC1CC(O)OC1=O + methylamine (CN): exchange of groups with methane | 8.2 | 5.2
CCOc1cccc(OC(F)(F)F)c1 + chlorine (ClCl) ⇌ CC(Cl)Oc1cccc(OC(F)(F)F)c1 + hydrogen chloride (Cl): chlorination of a saturated carbon | -31.9 | -30.9
O=c1ccn(CO)cc1 + nitric acid (O[N+](=O)[O-]) ⇌ O=c1ccn(CO)c([N+](=O)[O-])c1 + water (O): nitration of the aromatic ring with nitric acid | -25.3 | -22.8